Proton affinities, computed (isolated molecules, 298.15 K, machine-learned potential, ±0.5 kcal/mol)

CC(=O)CC1CCC(O)CC1

ion formed: atom, proton affinity (kcal/mol)
CC(=[OH+])CC1CCC(O)CC1: O, 207.1

C#CCNC[N+](=O)[O-]

C#CC[NH2+]C[N+](=O)[O-]: N, 201.3

C#CCc1ccno1

C#CCc1cc[nH+]o1: N, 206.0

N#Cc1ccc(C(N)CCN)cc1

N#Cc1ccc(C([NH3+])CCN)cc1: N, 228.8
N#Cc1ccc(C(N)CC[NH3+])cc1: N, 228.0
[NH+]#Cc1ccc(C(N)CCN)cc1: N, 200.6

NCOC(=O)C(N)CN

NCOC(=O)C(N)C[NH3+]: N, 230.9
NCOC(=O)C([NH3+])CN: N, 229.6
NCC(N)C(=O)OC[NH3+]: N, 222.8

FC(F)(F)C1CC(Cl)CO1

FC(F)(F)C1CC(Cl)C[OH+]1: O, 181.3